Calculated enthalpies of isomers of C13H24N3O2P (isolated molecules, 298.15 K, ±1.2 kJ/mol)

| isomer | relative enthalpy (kJ/mol) |
| --- | --- |
| CC(=O)N[C@H]1[C@@](C)(/C(C)=N/O)N[C@]2(P(C)C)C[C@]12C | 0.0 |
| CC(=O)N[C@H]1[C@](C)(/C(C)=N/O)N[C@@]2(P(C)C)C[C@@]12C | 13.2 |